Vibrations (calculated, gas phase, harmonic):

**O=C(Oc1cnc[nH]1)[C@@H]1CCCC[C@@H]1B(O)O, C10H15BN2O4**

Harmonic vibrations (cm^-1): 21, 35, 54, 73, 86, 112, 132, 141, 220, 246, 295, 300, 325, 370, 388, 409, 430, 465, 484, 512, 548, 573, 590, 626, 640, 657, 697, 733, 781, 791, 812, 825, 848, 853, 886, 920, 926, 926, 960, 1007, 1030, 1032, 1039, 1060, 1083, 1096, 1101, 1118, 1134, 1162, 1200, 1211, 1237, 1260, 1262, 1287, 1298, 1316, 1332, 1360, 1373, 1381, 1385, 1393, 1402, 1409, 1423, 1460, 1490, 1494, 1500, 1510, 1520, 1619, 1770, 2991, 3011, 3014, 3020, 3039, 3052, 3059, 3079, 3082, 3106, 3267, 3275, 3657, 3856, 3888
Zero-point energy: 164.2 kcal/mol
Entropy at 298.15 K (vibrations below 60 cm^-1 counted as 60): 525.4 J/(mol K)
Rotational constants (GHz): 0.766, 0.302, 0.250

**O=C(Oc1cnc[nH]1)[C@@H]1CCCC[C@H]1B(O)O, C10H15BN2O4**

Harmonic vibrations (cm^-1): 26, 32, 49, 58, 72, 98, 131, 176, 203, 218, 250, 296, 326, 334, 366, 391, 440, 458, 511, 531, 574, 594, 617, 624, 658, 687, 697, 744, 788, 794, 816, 825, 835, 863, 884, 906, 925, 954, 970, 1000, 1027, 1036, 1045, 1066, 1070, 1095, 1113, 1116, 1134, 1136, 1223, 1228, 1257, 1260, 1276, 1285, 1299, 1320, 1333, 1362, 1370, 1379, 1383, 1385, 1393, 1411, 1432, 1459, 1489, 1491, 1496, 1507, 1521, 1616, 1790, 3012, 3019, 3025, 3028, 3036, 3055, 3078, 3080, 3083, 3088, 3268, 3272, 3653, 3847, 3864
Zero-point energy: 164.3 kcal/mol
Entropy at 298.15 K (vibrations below 60 cm^-1 counted as 60): 530.5 J/(mol K)
Rotational constants (GHz): 0.811, 0.288, 0.249

**C1CC[C@@H]2NCC[C@@H](Cc3nnns3)[C@@H]2NC1, C11H19N5S**

Harmonic vibrations (cm^-1): 15, 37, 51, 76, 120, 157, 173, 205, 242, 251, 275, 306, 330, 345, 378, 409, 435, 453, 504, 548, 560, 595, 625, 638, 674, 698, 708, 735, 770, 817, 844, 864, 867, 894, 920, 937, 952, 968, 984, 1002, 1036, 1044, 1069, 1080, 1087, 1116, 1128, 1135, 1158, 1160, 1180, 1193, 1226, 1233, 1247, 1260, 1269, 1281, 1284, 1298, 1314, 1323, 1337, 1350, 1352, 1369, 1378, 1386, 1396, 1400, 1402, 1409, 1416, 1470, 1480, 1484, 1492, 1494, 1497, 1503, 1503, 1506, 1526, 2914, 2980, 3012, 3014, 3019, 3021, 3024, 3028, 3040, 3054, 3058, 3064, 3066, 3072, 3076, 3097, 3111, 3519, 3531
Zero-point energy: 194.9 kcal/mol
Entropy at 298.15 K (vibrations below 60 cm^-1 counted as 60): 515.5 J/(mol K)
Rotational constants (GHz): 0.907, 0.223, 0.196

**C1CC[C@@H]2NCC[C@@H](Cc3nnns3)[C@H]2NC1, C11H19N5S**

Harmonic vibrations (cm^-1): 22, 53, 64, 89, 117, 167, 183, 206, 209, 249, 294, 313, 322, 336, 372, 410, 442, 475, 512, 533, 567, 591, 614, 645, 674, 722, 737, 738, 771, 801, 819, 833, 854, 910, 925, 937, 948, 976, 984, 1006, 1018, 1039, 1052, 1085, 1089, 1107, 1118, 1135, 1159, 1165, 1168, 1187, 1217, 1232, 1251, 1262, 1269, 1276, 1282, 1299, 1323, 1328, 1351, 1364, 1365, 1372, 1380, 1383, 1389, 1394, 1400, 1409, 1411, 1467, 1481, 1482, 1489, 1489, 1494, 1497, 1505, 1511, 1516, 2992, 3016, 3018, 3020, 3022, 3023, 3032, 3035, 3040, 3067, 3068, 3071, 3072, 3078, 3089, 3097, 3128, 3499, 3520
Zero-point energy: 195.2 kcal/mol
Entropy at 298.15 K (vibrations below 60 cm^-1 counted as 60): 512.2 J/(mol K)
Rotational constants (GHz): 0.627, 0.333, 0.260